Conformers (computed, isolated molecules, atoms numbered as in the SMILES, hydrogens last, ±0.1 kcal/mol)

CC(=O)Nc1cccc(NCC(F)(F)F)c1:

conformer	shape	energy above the lowest (kcal/mol)
1	C1-C2-N4-C5 176°; C2-N4-C5-C6 179°; C8-C9-N10-C11 160°; C9-N10-C11-C12 -79°; N10-C11-C12-F13 -176°	0.00
2	C1-C2-N4-C5 -177°; C2-N4-C5-C6 177°; C8-C9-N10-C11 167°; C9-N10-C11-C12 179°; N10-C11-C12-F13 175°	0.10
3	C1-C2-N4-C5 -177°; C2-N4-C5-C6 175°; C8-C9-N10-C11 -26°; C9-N10-C11-C12 105°; N10-C11-C12-F13 62°	0.13
4	C1-C2-N4-C5 177°; C2-N4-C5-C6 -177°; C8-C9-N10-C11 -19°; C9-N10-C11-C12 -79°; N10-C11-C12-F13 61°	0.21
5	C1-C2-N4-C5 176°; C2-N4-C5-C6 -175°; C8-C9-N10-C11 18°; C9-N10-C11-C12 -179°; N10-C11-C12-F13 -175°	0.55

C[C@H](C(=O)C/C=N/O)c1nncs1:

conformer	shape	energy above the lowest (kcal/mol)
1	C1-C2-C3-O4 -30°; C2-C3-C5-C6 -75°; C3-C5-C6-N7 -4°; C6-N7-O8-H21 179°; C1-C2-C9-N10 -148°	0.00
2	C1-C2-C3-O4 -28°; C2-C3-C5-C6 170°; C3-C5-C6-N7 123°; C6-N7-O8-H21 179°; C1-C2-C9-N10 -145°	0.16
3	C1-C2-C3-O4 -18°; C2-C3-C5-C6 167°; C3-C5-C6-N7 -125°; C6-N7-O8-H21 -179°; C1-C2-C9-N10 -136°	0.32

FC(F)(F)c1ccc(CC(=S)OCCl)cc1:

conformer	shape	energy above the lowest (kcal/mol)
1	F1-C2-C5-C6 -39°; C7-C8-C9-C10 80°; C8-C9-C10-S11 -99°; C9-C10-O12-C13 -172°; C10-O12-C13-Cl14 83°	0.00
2	F1-C2-C5-C6 -29°; C7-C8-C9-C10 83°; C8-C9-C10-S11 92°; C9-C10-O12-C13 173°; C10-O12-C13-Cl14 -83°	0.06
3	F1-C2-C5-C6 -152°; C7-C8-C9-C10 -92°; C8-C9-C10-S11 -105°; C9-C10-O12-C13 -178°; C10-O12-C13-Cl14 -85°	0.07
4	F1-C2-C5-C6 -56°; C7-C8-C9-C10 81°; C8-C9-C10-S11 -105°; C9-C10-O12-C13 -178°; C10-O12-C13-Cl14 -84°	0.07
5	F1-C2-C5-C6 -2°; C7-C8-C9-C10 83°; C8-C9-C10-S11 96°; C9-C10-O12-C13 175°; C10-O12-C13-Cl14 179°	0.76

O=C(O)C[C@H]1CC[C@H](S)C1:

conformer	shape	energy above the lowest (kcal/mol)
1	O1-C2-O3-H11 1°; O1-C2-C4-C5 11°; C2-C4-C5-C6 67°; C7-C8-S9-H20 178°	0.00
2	O1-C2-O3-H11 0°; O1-C2-C4-C5 1°; C2-C4-C5-C6 -58°; C7-C8-S9-H20 58°	0.03
3	O1-C2-O3-H11 0°; O1-C2-C4-C5 1°; C2-C4-C5-C6 -58°; C7-C8-S9-H20 -172°	0.03
4	O1-C2-O3-H11 0°; O1-C2-C4-C5 -3°; C2-C4-C5-C6 -64°; C7-C8-S9-H20 67°	0.22
5	O1-C2-O3-H11 0°; O1-C2-C4-C5 -4°; C2-C4-C5-C6 -64°; C7-C8-S9-H20 177°	0.29

O=C(O)C[C@H]1CC[C@@H](S)C1:

conformer	shape	energy above the lowest (kcal/mol)
1	O1-C2-O3-H11 0°; O1-C2-C4-C5 10°; C2-C4-C5-C6 66°; C7-C8-S9-H20 -177°	0.00
2	O1-C2-O3-H11 1°; O1-C2-C4-C5 11°; C2-C4-C5-C6 66°; C7-C8-S9-H20 -62°	0.12
3	O1-C2-O3-H11 0°; O1-C2-C4-C5 -10°; C2-C4-C5-C6 172°; C7-C8-S9-H20 59°	0.16
4	O1-C2-O3-H11 0°; O1-C2-C4-C5 3°; C2-C4-C5-C6 -59°; C7-C8-S9-H20 58°	0.27
5	O1-C2-O3-H11 -1°; O1-C2-C4-C5 -11°; C2-C4-C5-C6 175°; C7-C8-S9-H20 -66°	0.31

Cc1ccc(C(=C=O)Cc2ccncc2)cc1:

conformer	shape	energy above the lowest (kcal/mol)
1	C4-C5-C6-C7 -2°; C5-C6-C9-C10 -67°; C6-C9-C10-C11 -25°	0.00
2	C4-C5-C6-C7 177°; C5-C6-C9-C10 -67°; C6-C9-C10-C11 -27°	0.03
3	C4-C5-C6-C7 -180°; C5-C6-C9-C10 -68°; C6-C9-C10-C11 -30°	0.08
4	C4-C5-C6-C7 2°; C5-C6-C9-C10 66°; C6-C9-C10-C11 -152°	0.08
5	C4-C5-C6-C7 -1°; C5-C6-C9-C10 -178°; C6-C9-C10-C11 80°	0.61